A distorted molecule: calculated positions (Å) and forces (eV/Å, ±0.009); atoms in the order of the SMILES, hydrogens last

**C=CO[C@H](O)/C=C/C(F)(F)F**

Energy above the relaxed shape: 4.544 eV

18
positions, forces
C 0.310 3.159 0.209 -0.156 4.748 -0.562
C -0.542 2.310 0.720 0.135 -0.009 1.022
O -0.559 1.062 0.322 -1.057 -3.790 1.442
C 0.530 0.463 -0.453 -7.465 3.543 -1.467
O 0.256 0.930 -1.721 -2.137 -1.654 -3.737
C 0.445 -0.904 -0.376 3.390 -4.591 -1.852
C -0.164 -1.680 0.452 -2.829 -1.033 2.754
C -0.319 -3.201 0.482 22.906 8.000 6.012
F 0.736 -3.672 -0.330 -1.056 -0.537 0.060
F 0.084 -3.694 1.746 -1.241 0.436 -1.170
F -1.298 -3.502 0.155 -20.086 -7.795 -6.167
H -0.041 4.206 0.524 1.477 -1.279 -0.418
H 0.968 3.096 -0.689 -0.805 -0.298 1.063
H -1.198 2.570 1.614 0.667 -0.554 -1.581
H 1.297 0.992 -0.203 5.495 2.215 1.890
H -0.583 0.428 -2.151 2.981 1.642 1.831
H 1.128 -1.419 -1.100 -0.538 0.536 0.570
H -0.925 -1.274 1.113 0.319 0.418 0.311